A distorted molecule, computed positions (Å) and forces (eV/Å, ±0.009). Atoms in the order of the SMILES, hydrogens last

CC#CCC(=O)C[C@@H](O)CC(C)=O

Energy above the relaxed shape: 3.658 eV

C1: at (4.519, 0.739, -0.842); force (0.581, 3.225, 2.156)
C2: at (3.715, -0.303, -0.299); force (-3.090, -1.490, 1.007)
C3: at (2.820, -1.059, 0.099); force (4.222, 2.057, -1.571)
C4: at (2.069, -2.114, 0.645); force (-1.549, -0.923, 2.168)
C5: at (0.663, -1.674, 0.497); force (-2.205, 3.945, 2.988)
O6: at (-0.240, -2.296, 0.038); force (-0.430, -1.232, -1.019)
C7: at (0.246, -0.140, 1.274); force (-3.064, -7.427, 0.222)
C8: at (-1.326, 0.082, 1.127); force (3.731, -0.056, 3.030)
O9: at (-1.365, 1.153, 2.051); force (-1.389, 0.200, 0.571)
C10: at (-1.712, 0.471, -0.177); force (3.082, 1.326, -4.896)
C11: at (-3.039, 1.003, -0.399); force (-5.590, -3.191, 1.096)
C12: at (-3.706, 0.900, -1.924); force (-0.157, 3.743, 4.525)
O13: at (-3.831, 1.024, 0.593); force (1.928, 1.037, -2.350)
H14: at (4.594, 1.735, -0.161); force (-0.253, -2.469, -0.938)
H15: at (5.516, 0.392, -0.929); force (1.049, -0.133, -0.455)
H16: at (4.158, 1.188, -1.732); force (-0.339, -0.223, -1.158)
H17: at (2.259, -2.163, 1.819); force (-0.262, -0.495, -2.466)
H18: at (1.977, -3.045, 0.072); force (1.278, -0.232, 0.468)
H19: at (0.842, 0.485, 0.789); force (2.293, 3.381, -1.398)
H20: at (0.448, -0.407, 2.336); force (0.128, 0.863, -0.776)
H21: at (-1.871, -0.837, 1.372); force (0.059, 0.283, 0.694)
H22: at (-2.285, 1.426, 2.100); force (-0.237, 0.172, 0.105)
H23: at (-1.500, -0.438, -0.810); force (-0.709, 0.860, 0.087)
H24: at (-0.960, 1.240, -0.630); force (-0.968, -1.011, 0.750)
H25: at (-4.755, 1.285, -1.798); force (1.211, 0.127, -0.192)
H26: at (-3.032, 1.621, -2.351); force (-0.161, -0.330, -1.718)
H27: at (-3.843, -0.083, -2.203); force (0.843, -2.007, -0.930)